Calculated bonds broken and formed (isolated molecules, 298.15 K, bond dissociation enthalpies in kcal/mol, ±0.5 kcal/mol)

O=C(O)CCCCCl + O → OO + O=CCCCCCl: ΔH 88.7 kcal/mol
  broken: O-C in O=C(O)CCCCCl 109.7, O-H in O 118.6
  formed: O-O in OO 50.1, C-H in O=CCCCCCl 89.5

O=C(O)CCCF + CCl → CC(CCF)C(=O)O + Cl: ΔH -8.2 kcal/mol
  broken: C-H in O=C(O)CCCF 95.0, C-Cl in CCl 83.6
  formed: C-C in CC(CCF)C(=O)O 83.8, H-Cl in Cl 103.0

O=CCCCC(F)F + CCl → C + O=CCCC(Cl)C(F)F: ΔH -4.1 kcal/mol
  broken: H-C in O=CCCCC(F)F 101.1, C-Cl in CCl 83.6
  formed: H-C in C 104.7, C-Cl in O=CCCC(Cl)C(F)F 84.1

O=CCCCCCO + F → O=CC(F)CCCCO + [H][H]: ΔH 20.3 kcal/mol
  broken: C-H in O=CCCCCCO 88.7, F-H in F 136.3
  formed: C-F in O=CC(F)CCCCO 100.6, H-H in [H][H] 104.1

O=P(O)(O)OCCCF + Br → O=P(O)(O)OCCBr + CF: ΔH 9.9 kcal/mol
  broken: C-C in O=P(O)(O)OCCCF 94.4, Br-H in Br 87.2
  formed: C-Br in O=P(O)(O)OCCBr 70.7, C-H in CF 101.0